Conformers, calculated (isolated molecules, atoms numbered as in the SMILES, hydrogens last, from a machine-learned potential, ±0.4 kJ/mol):

**CN(C)c1cccc(-c2ccc([N+](=O)[O-])cc2)c1**

conformer	shape	relative energy (kJ/mol)
1	C1-N2-C4-C5 -18°; C7-C8-C9-C10 -142°; C11-C12-N13-O14 0°	0.0
2	C1-N2-C4-C5 -18°; C7-C8-C9-C10 -39°; C11-C12-N13-O14 -1°	0.0

**COC(=O)c1cccc(-c2ccc(N)cc2)c1**

conformer	shape	relative energy (kJ/mol)
1	C1-O2-C3-O4 0°; O2-C3-C5-C6 1°; C8-C9-C10-C11 -143°; C12-C13-N14-H26 -157°	0.0
2	C1-O2-C3-O4 0°; O2-C3-C5-C6 2°; C8-C9-C10-C11 145°; C12-C13-N14-H26 -26°	0.2
3	C1-O2-C3-O4 0°; O2-C3-C5-C6 -179°; C8-C9-C10-C11 37°; C12-C13-N14-H26 26°	0.2
4	C1-O2-C3-O4 0°; O2-C3-C5-C6 -178°; C8-C9-C10-C11 37°; C12-C13-N14-H26 -157°	0.3

**COC(=O)c1cccc(B(O)O)c1**

conformer	shape	relative energy (kJ/mol)
1	C1-O2-C3-O4 0°; O2-C3-C5-C6 -1°; C8-C9-B10-O11 0°; C9-B10-O11-H20 180°; C9-B10-O12-H21 0°	0.0
2	C1-O2-C3-O4 0°; O2-C3-C5-C6 -179°; C8-C9-B10-O11 1°; C9-B10-O11-H20 -180°; C9-B10-O12-H21 0°	1.2
3	C1-O2-C3-O4 0°; O2-C3-C5-C6 1°; C8-C9-B10-O11 180°; C9-B10-O11-H20 180°; C9-B10-O12-H21 0°	4.3

**COC(=O)c1cccc(C=O)c1**

conformer	shape	relative energy (kJ/mol)
1	C1-O2-C3-O4 0°; O2-C3-C5-C6 0°; C8-C9-C10-O11 0°	0.0
2	C1-O2-C3-O4 0°; O2-C3-C5-C6 -180°; C8-C9-C10-O11 0°	0.1
3	C1-O2-C3-O4 0°; O2-C3-C5-C6 0°; C8-C9-C10-O11 179°	3.3

**COC(=O)c1cccc(CN)c1**

conformer	shape	relative energy (kJ/mol)
1	C1-O2-C3-O4 0°; O2-C3-C5-C6 -1°; C8-C9-C10-N11 -42°; C9-C10-N11-H21 175°	0.0
2	C1-O2-C3-O4 0°; O2-C3-C5-C6 179°; C8-C9-C10-N11 -42°; C9-C10-N11-H21 -67°	0.5
3	C1-O2-C3-O4 0°; O2-C3-C5-C6 1°; C8-C9-C10-N11 91°; C9-C10-N11-H21 -56°	1.0
4	C1-O2-C3-O4 0°; O2-C3-C5-C6 180°; C8-C9-C10-N11 -89°; C9-C10-N11-H21 58°	1.3
5	C1-O2-C3-O4 0°; O2-C3-C5-C6 3°; C8-C9-C10-N11 -136°; C9-C10-N11-H21 -177°	2.5

**COC(=O)c1cccc(N(C)C)c1**

conformer	shape	relative energy (kJ/mol)
1	C1-O2-C3-O4 0°; O2-C3-C5-C6 -3°; C8-C9-N10-C11 -164°	0.0
2	C1-O2-C3-O4 0°; O2-C3-C5-C6 -180°; C8-C9-N10-C11 18°	1.3